## Dissociation curves, computed (gas phase, molecules kept rigid in the shapes that they have in contact, zero with the same shapes far apart, from a machine-learned potential, ±0.4 kJ/mol)

### N-methylacetamide (CNC(C)=O) and fluorobenzene (Fc1ccccc1), O···C

distance (Å): interaction energy (kJ/mol)
- 2.79: -9.3
- 2.99: -19.3
- 3.19: -21.5
- 3.39: -20.4
- 3.59: -18.0
- 3.89: -14.0
- 4.19: -10.7
- 4.69: -6.7
- 5.19: -4.3
- 6.19: -2.0
- 7.19: -1.1
- 9.19: -0.4

### pyridine (c1ccncc1) and chloromethane (CCl), C···Cl

- 3.41: -6.3
- 3.61: -13.8
- 3.81: -15.5
- 4.01: -14.6
- 4.21: -12.8
- 4.51: -9.8
- 4.81: -7.4
- 5.31: -4.6
- 5.81: -3.0
- 6.81: -1.4
- 7.81: -0.8
- 9.81: -0.3